**Calculated reaction energies (isolated molecules, 298.15 K, from a machine-learned potential, ±0.8 kcal/mol)**

| reaction | reaction enthalpy (kcal/mol) |
| --- | --- |
| O=[N+]([O-])c1ncccc1-c1ccco1 + 3 hydrogen, [H][H] -> Nc1ncccc1-c1ccco1 + 2 water, O | -121.0 |
| NCc1cccc(C=CCCO)c1 + chlorine, ClCl -> NC(Cl)c1cccc(C=CCCO)c1 + hydrogen chloride, Cl | -33.8 |